Geometry (calculated, gas phase, Å, at the energy minimum):

**CC[C@H]1C[C@H](N[C@]2(CCO)C[C@H](CCO)CS2)[C@H](B(O)O)CO1, C15H30BNO5S**

53
CC[C@H]1C[C@H](N[C@]2(CCO)C[C@H](CCO)CS2)[C@H](B(O)O)CO1
C -2.848 4.276 1.382
C -2.743 2.841 1.878
C -2.366 1.866 0.782
C -2.191 0.448 1.303
C -1.879 -0.541 0.176
N -0.536 -0.409 -0.426
C 0.676 -0.600 0.394
C 1.235 0.732 0.944
C 1.848 1.678 -0.072
O 0.869 2.028 -1.051
C 1.722 -1.358 -0.428
C 2.715 -1.992 0.532
C 3.734 -2.902 -0.141
C 4.648 -2.170 -1.110
O 5.319 -1.068 -0.510
C 1.845 -2.749 1.531
S 0.366 -1.727 1.826
C -2.940 -0.386 -0.928
B -2.715 -1.304 -2.205
O -3.792 -1.536 -3.015
O -1.509 -1.840 -2.516
C -3.088 1.086 -1.315
O -3.396 1.904 -0.198
H -3.107 4.954 2.194
H -3.610 4.357 0.609
H -1.900 4.607 0.955
H -1.992 2.769 2.668
H -3.693 2.518 2.308
H -1.431 2.206 0.309
H -1.420 0.419 2.076
H -3.128 0.143 1.778
H -1.936 -1.555 0.570
H -0.446 0.500 -0.868
H 0.440 1.249 1.481
H 2.010 0.510 1.678
H 2.718 1.220 -0.550
H 2.190 2.573 0.453
H 1.270 2.615 -1.694
H 1.204 -2.147 -0.980
H 2.188 -0.697 -1.159
H 3.256 -1.203 1.060
H 4.342 -3.395 0.624
H 3.213 -3.694 -0.688
H 5.367 -2.868 -1.545
H 4.071 -1.744 -1.929
H 5.938 -1.411 0.137
H 2.348 -2.923 2.480
H 1.536 -3.709 1.116
H -3.900 -0.672 -0.487
H -3.545 -2.078 -3.767
H -0.874 -1.496 -1.849
H -2.172 1.461 -1.794
H -3.908 1.211 -2.020

Rotational constants (GHz): 0.327, 0.149, 0.128

**CC[C@H]1C[C@H](N[C@]2(CCO)C[C@H](CCO)CS2)[C@@H](B(O)O)CO1, C15H30BNO5S**

53
CC[C@H]1C[C@H](N[C@]2(CCO)C[C@H](CCO)CS2)[C@@H](B(O)O)CO1
C -2.998 3.984 -0.222
C -1.676 3.364 -0.648
C -1.143 2.364 0.354
C 0.135 1.690 -0.121
C 0.726 0.761 0.942
N -0.122 -0.409 1.180
C -0.289 -1.439 0.164
C -0.616 -2.744 0.897
C -1.854 -2.692 1.768
O -2.008 -3.991 2.331
C 0.897 -1.658 -0.785
C 0.385 -2.264 -2.086
C 1.418 -2.353 -3.204
C 2.514 -3.384 -2.985
O 3.404 -3.057 -1.926
C -0.791 -1.379 -2.492
S -1.711 -1.019 -0.973
C 0.845 1.539 2.267
B 1.982 2.643 2.168
O 3.274 2.267 2.388
O 1.715 3.941 1.860
C -0.507 2.159 2.611
O -0.906 3.066 1.583
H -2.891 4.505 0.728
H -3.356 4.695 -0.965
H -3.760 3.214 -0.099
H -0.922 4.141 -0.799
H -1.794 2.845 -1.602
H -1.901 1.596 0.547
H -0.079 1.144 -1.039
H 0.872 2.463 -0.358
H 1.735 0.467 0.629
H 0.190 -0.854 2.034
H -0.752 -3.542 0.167
H 0.244 -3.015 1.518
H -2.720 -2.426 1.159
H -1.747 -1.943 2.555
H -2.809 -3.996 2.857
H 1.656 -2.276 -0.307
H 1.360 -0.698 -1.026
H 0.003 -3.271 -1.889
H 1.872 -1.368 -3.362
H 0.905 -2.611 -4.135
H 2.074 -4.341 -2.708
H 3.070 -3.534 -3.914
H 3.910 -2.287 -2.190
H -0.425 -0.450 -2.937
H -1.452 -1.868 -3.204
H 1.129 0.832 3.055
H 3.875 3.008 2.281
H 0.769 4.044 1.678
H -1.277 1.391 2.728
H -0.454 2.746 3.527

Rotational constants (GHz): 0.268, 0.148, 0.136